Geometry (calculated, gas phase, Å, at the energy minimum)

49
C17H30S2
H 3.1183 -2.0244 -1.1033
H 3.6811 0.8780 1.6368
H -0.5301 -0.9869 0.1127
C -1.8170 3.4214 -0.8679
H 1.7295 0.3128 0.2684
C -3.2478 1.3165 -1.0291
H -4.0426 -0.6520 -1.5039
H 1.8159 -4.4187 1.4559
H 5.0361 -3.0703 0.0794
H 1.4490 -1.9749 1.4338
C -0.6900 -0.2921 -0.7124
H -1.4398 1.7448 -2.1074
H -0.7825 3.7692 -0.8210
C 4.7167 -2.5904 1.0094
C -4.0431 1.8403 0.1687
H -1.7718 -0.4324 -2.5823
H 0.0385 1.6390 -0.0324
H -3.2745 -0.5498 0.0632
C -1.8273 1.9101 -1.0973
C -2.5897 3.8533 0.3722
H -3.7738 1.6220 -1.9398
C 3.7627 -3.5246 1.7462
H -4.5092 3.8026 -0.5918
H -1.3667 1.0555 0.8356
S 0.7665 -0.3927 -1.7971
C 2.5111 -3.7768 0.9133
H -2.2717 3.9069 -1.7371
S 3.7409 -0.3367 2.1908
H -4.6004 3.6731 1.1577
H -5.0669 1.4631 0.1063
H -2.1208 3.4417 1.2708
C -0.9166 1.1263 -0.1588
H 3.4806 -3.0816 2.7054
C 1.8243 -2.4689 0.5324
H 4.7419 -0.6630 0.0567
C -3.1884 -0.2236 -0.9780
H 2.7916 -4.3126 0.0012
C 4.0464 -1.2680 0.6387
H -2.5597 4.9394 0.4696
C -4.0274 3.3579 0.2845
H 5.6112 -2.3965 1.6016
C -1.8861 -0.7704 -1.5489
H 2.8596 0.4409 -1.0725
H 0.9691 -2.6686 -0.1149
H -1.8948 -1.8598 -1.5781
C 2.7778 -1.5221 -0.1887
H -3.6176 1.4193 1.0860
C 2.1189 -0.2115 -0.6055
H 4.2685 -4.4644 1.9708

Structure: S[C@H]1CCCC[C@H]1CS[C@@H]1CC[C@H]2CCCC[C@H]2C1

22
C7H14S
H 0.0725 -0.5804 -1.9421
H 0.3779 -1.5120 0.9307
H -0.3902 -2.2100 -1.5439
H 2.5341 -0.4614 2.1775
H -2.2476 -0.4968 -1.5536
H -1.5185 0.1401 1.3059
C -1.6589 -0.7331 -0.6645
C -1.6583 0.4755 0.2749
H 1.9102 0.3624 -0.9128
C 0.7472 1.2504 0.6541
H -2.6486 0.9319 0.2422
H -2.1769 -1.5563 -0.1679
S 3.1077 -0.1136 1.0188
C 0.8037 -1.2383 -0.0401
H -0.4593 1.6470 -1.1041
H 1.5356 -2.0075 -0.2840
C 1.5541 0.0872 0.0847
C -0.5942 1.5320 -0.0248
H -0.9441 2.4983 0.3418
H 0.5586 1.0542 1.7145
H 1.3754 2.1408 0.6141
C -0.2805 -1.2103 -1.1214

Structure: SC1CCCCCC1

32
C11H17ClN2S
C 1.6425 1.1671 0.4539
H 2.5604 -1.6523 -2.3071
H 2.7834 -1.7096 0.2624
H 0.7509 -2.2249 -0.6583
H 1.5071 1.7075 -0.4870
C 2.1510 -0.9166 -1.6127
C -3.2097 0.9709 -0.5091
C -3.5866 1.0433 1.6400
H 1.6924 1.9232 1.2385
C -3.9316 1.6710 0.4341
C 3.0486 -0.8651 -0.3774
H 0.2169 -1.6315 -2.2192
C 0.7168 -1.3345 -1.2931
H -3.1447 1.0768 -1.5781
H 2.1622 0.0412 -2.1415
H 4.0859 -1.0263 -0.6751
N -2.7309 0.0441 1.4737
H -1.4792 -1.7465 0.2806
H 3.2829 0.2154 1.4613
H -1.9336 -1.2743 -1.3611
H -4.6076 2.4915 0.2846
C 0.3767 0.3353 0.6754
C -0.1643 -0.2859 -0.6195
H -0.6401 -0.8424 2.4573
N -2.5178 0.0130 0.1426
H -0.3900 1.0165 1.0436
Cl -4.1508 1.4420 3.2027
C 2.9841 0.4329 0.4348
C -1.5447 -0.9081 -0.4107
S 0.6299 -0.8652 2.0321
H 3.7239 1.1367 0.0479
H -0.2840 0.5547 -1.3156

Structure: S[C@H]1CCCCC[C@H]1Cn1ccc(Cl)n1

25
C8H16S
H -2.0581 1.5877 1.5138
H 1.8950 1.5800 1.1527
H -0.3752 1.5633 -0.8593
H 0.2656 -2.1545 -0.1985
S -2.0808 0.5644 2.3762
H 1.1877 -0.7515 1.1397
H 1.1569 2.3790 -0.9190
H 0.2629 2.1409 1.4031
C 1.2774 0.2788 -1.3905
C 0.2778 -0.7767 -1.8666
C 0.6785 1.4518 -0.5990
C -1.4319 -0.8282 0.0787
C 0.5336 0.0141 1.5643
C -0.4554 -1.6098 -0.8143
H 2.0696 -0.1969 -0.8052
H 0.8070 -1.4653 -2.5295
H -1.7372 0.0878 -0.4278
H 1.7666 0.6730 -2.2828
H -0.9378 -1.4208 2.0634
H 0.7915 0.0789 2.6225
C 0.8507 1.3574 0.9193
C -0.9030 -0.4979 1.4777
H -2.3471 -1.4037 0.2184
H -0.4740 -0.2774 -2.4862
H -1.0199 -2.3744 -1.3511

Structure: SC1CCCCCCC1

20
C6H12OS
O 0.0213 -1.5106 0.5955
H 1.1117 -2.1731 -0.9299
H -1.3093 1.2896 1.8315
C 0.8645 0.8097 -0.8585
H -0.8387 -0.0427 -1.8447
H -1.8126 -0.6037 0.2664
H -0.6290 -2.3073 -1.1938
H -1.4380 -1.0938 1.9275
C 0.1617 -1.6549 -0.8078
S 0.8057 0.6629 2.5955
C -1.0209 -0.6562 1.0217
H 1.2201 1.5323 -1.5936
C -0.0805 1.5371 0.0955
C -0.5042 0.7461 1.3317
H 1.4513 -0.3709 2.0441
H -0.9845 1.8056 -0.4624
H 0.6806 -0.5469 -2.5383
H 0.3764 2.4689 0.4283
C 0.1798 -0.3449 -1.5896
H 1.7448 0.4527 -0.3190

Structure: S[C@H]1CCCCOC1

18
C5H11NS
H -1.0068 -1.6739 0.6671
C -0.0145 -1.3281 0.9984
H -0.5867 2.0804 0.8490
H 0.8180 0.3743 1.9836
H -1.5747 0.8153 0.1350
H 1.3745 1.3032 -0.4295
H 1.1964 -0.5454 -2.0226
H -0.8767 0.0840 2.3755
N 0.9485 -1.3102 -0.0957
C -0.1455 0.0755 1.5662
H 0.3404 -2.0179 1.7630
C 0.4881 -0.4781 -1.1989
C 0.3786 0.9635 -0.7216
H -1.3089 1.5577 -2.2736
C -0.5620 1.0577 0.4736
H 1.1249 -2.2494 -0.4237
H -0.5003 -0.7893 -1.5762
S -0.0934 2.0806 -2.0696

Structure: S[C@H]1CCCNC1